Geometry and vibrations of N[C@@H]1CCC[C@H](F)O1, C5H10FNO (computed, isolated molecules, Å, at the energy minimum):

18
C5H10FNO
N -1.5529 1.7375 0.9725
C -0.4332 0.9884 0.5109
C -0.6044 0.5722 -0.9376
C 0.5676 -0.2915 -1.3896
C 0.7755 -1.4540 -0.4231
C 0.8785 -0.9089 0.9789
F 0.9643 -1.9306 1.8820
O -0.2572 -0.1818 1.3314
H -1.4290 1.9935 1.9425
H -2.3917 1.1748 0.9117
H 0.4657 1.6079 0.6176
H -1.5381 0.0091 -1.0164
H -0.6983 1.4659 -1.5524
H 1.4738 0.3198 -1.4223
H 0.4036 -0.6628 -2.3999
H -0.0761 -2.1351 -0.4480
H 1.6766 -2.0172 -0.6624
H 1.7754 -0.2873 1.1042

Harmonic vibrations (cm^-1): 147, 163, 274, 286, 327, 416, 431, 443, 526, 567, 572, 839, 849, 887, 923, 937, 950, 1045, 1070, 1099, 1129, 1164, 1186, 1212, 1224, 1273, 1306, 1348, 1350, 1375, 1385, 1414, 1431, 1456, 1482, 1490, 1507, 1674, 2985, 2999, 3029, 3040, 3058, 3099, 3110, 3116, 3511, 3598
Zero-point energy: 411 kJ/mol
Entropy at 298.15 K (vibrations below 60 cm^-1 counted as 60): 350.7 J/(mol K)
Rotational constants (GHz): 3.051, 1.796, 1.213